Calculated conformers (gas phase, atoms numbered as in the SMILES, hydrogens last, ±0.4 kJ/mol):

COc1cc([C@@H](C)CC=O)nnn1:

{"conformer": "1", "shape": "C1-O2-C3-C4 180°; C4-C5-C6-C7 114°; C5-C6-C8-C9 67°; C6-C8-C9-O10 4°", "relative_energy_kj_per_mol": 0.00}
{"conformer": "2", "shape": "C1-O2-C3-C4 -180°; C4-C5-C6-C7 104°; C5-C6-C8-C9 165°; C6-C8-C9-O10 -6°", "relative_energy_kj_per_mol": 3.88}
{"conformer": "3", "shape": "C1-O2-C3-C4 180°; C4-C5-C6-C7 -5°; C5-C6-C8-C9 163°; C6-C8-C9-O10 -5°", "relative_energy_kj_per_mol": 4.67}
{"conformer": "4", "shape": "C1-O2-C3-C4 -179°; C4-C5-C6-C7 -2°; C5-C6-C8-C9 -62°; C6-C8-C9-O10 2°", "relative_energy_kj_per_mol": 5.30}

COc1cc(/C(CSc2nnsn2)=N\O)c(S)cc1/C=N/O:

{"conformer": "1", "shape": "C1-O2-C3-C4 -4°; C4-C5-C6-C7 91°; C5-C6-C7-S8 -70°; C6-C7-S8-C9 82°; C7-S8-C9-N10 -155°", "relative_energy_kj_per_mol": 0.00}
{"conformer": "2", "shape": "C1-O2-C3-C4 -3°; C4-C5-C6-C7 94°; C5-C6-C7-S8 -66°; C6-C7-S8-C9 80°; C7-S8-C9-N10 26°", "relative_energy_kj_per_mol": 2.43}
{"conformer": "3", "shape": "C1-O2-C3-C4 1°; C4-C5-C6-C7 74°; C5-C6-C7-S8 -162°; C6-C7-S8-C9 68°; C7-S8-C9-N10 7°", "relative_energy_kj_per_mol": 8.97}
{"conformer": "4", "shape": "C1-O2-C3-C4 1°; C4-C5-C6-C7 75°; C5-C6-C7-S8 -163°; C6-C7-S8-C9 72°; C7-S8-C9-N10 -178°", "relative_energy_kj_per_mol": 11.41}
{"conformer": "5", "shape": "C1-O2-C3-C4 -4°; C4-C5-C6-C7 104°; C5-C6-C7-S8 -38°; C6-C7-S8-C9 -63°; C7-S8-C9-N10 169°", "relative_energy_kj_per_mol": 11.41}

COc1cc(/C(CSc2nnsn2)=N\O)c(S)cc1/C=N\O:

{"conformer": "1", "shape": "C1-O2-C3-C4 -3°; C4-C5-C6-C7 91°; C5-C6-C7-S8 -69°; C6-C7-S8-C9 81°; C7-S8-C9-N10 -155°", "relative_energy_kj_per_mol": 0.00}
{"conformer": "2", "shape": "C1-O2-C3-C4 -3°; C4-C5-C6-C7 95°; C5-C6-C7-S8 -67°; C6-C7-S8-C9 80°; C7-S8-C9-N10 28°", "relative_energy_kj_per_mol": 3.33}
{"conformer": "3", "shape": "C1-O2-C3-C4 -3°; C4-C5-C6-C7 -113°; C5-C6-C7-S8 21°; C6-C7-S8-C9 64°; C7-S8-C9-N10 6°", "relative_energy_kj_per_mol": 13.03}
{"conformer": "4", "shape": "C1-O2-C3-C4 -1°; C4-C5-C6-C7 98°; C5-C6-C7-S8 -59°; C6-C7-S8-C9 -65°; C7-S8-C9-N10 -39°", "relative_energy_kj_per_mol": 15.69}
{"conformer": "5", "shape": "C1-O2-C3-C4 4°; C4-C5-C6-C7 -62°; C5-C6-C7-S8 -59°; C6-C7-S8-C9 89°; C7-S8-C9-N10 31°", "relative_energy_kj_per_mol": 16.02}